Isomers, calculated (gas phase, 298.15 K)

**C10H16S (±0.5 kcal/mol)**

isomer: ΔH relative to the lowest isomer listed (kcal/mol)
C1CC[C@@H]2[C@@H]3CC[C@@H]3[C@@H]2SC1: 39.8
C#C[C@@]1(C(C)C)CCCCS1: 37.0
CC#C[C@H]1CC[C@H](SC)CC1: 34.0
CSC1=CCC[C@@H]1C1CCC1: 32.4
C=CC[C@@H]1CCC=C[C@H]1SC: 25.7
CC(C)(C)[C@H]1C=C[C@@H](S)C=C1: 18.1
CC(C)CCCc1cccs1: 3.8
CC(C)c1ccc(C(C)C)s1: 0.0

**C16H25NS (±0.8 kcal/mol)**

Cc1cccc(S[C@@H]2CCCN[C@@H]2C(C)(C)C)c1: 4.0
CC(C)(C)[C@@H]1CS[C@H](CCCc2ccncc2)C1: 0.0

**C8H11NO2 (±0.2 kcal/mol)**

C=C(CO)CO/C=C/CC#N: 3.4
C=C(CO)CO/C=C\CC#N: 0.0

**C13H11NO3 (±0.3 kcal/mol)**

N#Cc1ccc(/C=C\C(=O)CCC(=O)O)cc1: 3.3
N#Cc1ccc(/C=C/C(=O)CCC(=O)O)cc1: 0.0

**C6H11NO3 (±0.2 kcal/mol)**

COC/C(CC(C)=O)=N/O: 0.3
COC/C(CC(C)=O)=N\O: 0.0

**C6H9NO4 (±0.5 kcal/mol)**

C=C(C)[C@@H](O)C(=O)C[N+](=O)[O-]: 86.1
O=C(/C=C\C[N+](=O)[O-])CCO: 85.0
O=C(O)[C@@H]1CCC[C@H]1[N+](=O)[O-]: 49.6
CC(=O)OCOC(=N)CC=O: 14.1
C=C[C@@H](N)C(=O)OCC(=O)O: 6.8
COC(=O)CC(=N)OC(C)=O: 0.0

**C11H17N5O3S (±0.3 kcal/mol)**

C[C@@H]1NC[C@@H](C(N)=O)C[C@@H]1NS(=O)(=O)c1ccnnc1: 4.2
C[C@@H]1NC[C@@H](C(N)=O)C[C@H]1NS(=O)(=O)c1ccnnc1: 2.3
C[C@@H]1NC[C@H](C(N)=O)C[C@H]1NS(=O)(=O)c1ccnnc1: 1.6
C[C@@H]1NC[C@H](C(N)=O)C[C@@H]1NS(=O)(=O)c1ccnnc1: 0.0

**C8H5N5O4S (±0.3 kcal/mol)**

O=[N+]([O-])c1ccc(Oc2nnc(/C=C/S)o2)nn1: 2.6
O=[N+]([O-])c1ccc(Oc2nnc(/C=C\S)o2)nn1: 0.0